Computed bond dissociation enthalpies (gas phase, 298.15 K, some bonds left out, ±0.02 eV)

**Nc1ccc(C2CC2)o1**

| bond | radicals formed | bond dissociation enthalpy (eV) |
| --- | --- | --- |
| N-H | [NH]c1ccc(C2CC2)o1 + hydrogen atom, [H] | 3.344 |
| C-H | Nc1ccc([C]2CC2)o1 + hydrogen atom, [H] | 4.084 |
| C-H | Nc1ccc(C2[CH]C2)o1 + hydrogen atom, [H] | 4.730 |
| C-N | amino radical, [NH2] + [c]1ccc(C2CC2)o1 | 4.784 |
| C-H | Nc1c[c]c(C2CC2)o1 + hydrogen atom, [H] | 5.174 |
| C-H | Nc1[c]cc(C2CC2)o1 + hydrogen atom, [H] | 5.215 |
| C-C | Nc1cc[c]o1 + [CH]1CC1 | 5.279 |

**Nc1ccc(C=O)o1**

| bond | radicals formed | bond dissociation enthalpy (eV) |
| --- | --- | --- |
| N-H | [NH]c1ccc(C=O)o1 + hydrogen atom, [H] | 3.475 |
| C-H | Nc1ccc([C]=O)o1 + hydrogen atom, [H] | 3.916 |
| C-C | Nc1cc[c]o1 + formyl radical, [CH]=O | 4.747 |
| C-N | amino radical, [NH2] + O=Cc1cc[c]o1 | 4.911 |
| C-H | Nc1c[c]c(C=O)o1 + hydrogen atom, [H] | 5.194 |
| C-H | Nc1[c]cc(C=O)o1 + hydrogen atom, [H] | 5.243 |

**Nc1ccc(N)o1**

| bond | radicals formed | bond dissociation enthalpy (eV) |
| --- | --- | --- |
| N-H | [NH]c1ccc(N)o1 + hydrogen atom, [H] | 3.170 |
| C-N | amino radical, [NH2] + Nc1cc[c]o1 | 4.784 |
| C-H | Nc1[c]cc(N)o1 + hydrogen atom, [H] | 5.073 |

**O=C(O)c1ccc(F)o1**

| bond | radicals formed | bond dissociation enthalpy (eV) |
| --- | --- | --- |
| C-O | O=[C]c1ccc(F)o1 + hydroxyl radical, [OH] | 4.691 |
| O-H | [O]C(=O)c1ccc(F)o1 + hydrogen atom, [H] | 4.807 |
| C-C | O=[C]O + Fc1cc[c]o1 | 4.947 |
| C-H | O=C(O)c1[c]cc(F)o1 + hydrogen atom, [H] | 5.242 |
| C-H | O=C(O)c1c[c]c(F)o1 + hydrogen atom, [H] | 5.301 |
| C-F | O=C(O)c1cc[c]o1 + fluorine atom, [F] | 5.668 |

**O=C(O)c1ccc(O)o1**

| bond | radicals formed | bond dissociation enthalpy (eV) |
| --- | --- | --- |
| O-H | [O]c1ccc(C(=O)O)o1 + hydrogen atom, [H] | 3.033 |
| C-O | O=[C]c1ccc(O)o1 + hydroxyl radical, [OH] | 4.674 |
| O-H | [O]C(=O)c1ccc(O)o1 + hydrogen atom, [H] | 4.790 |
| C-O | O=C(O)c1cc[c]o1 + hydroxyl radical, [OH] | 5.194 |
| C-H | O=C(O)c1[c]cc(O)o1 + hydrogen atom, [H] | 5.227 |
| C-H | O=C(O)c1c[c]c(O)o1 + hydrogen atom, [H] | 5.289 |

**O=Cc1ccc(C=O)o1**

| bond | radicals formed | bond dissociation enthalpy (eV) |
| --- | --- | --- |
| C-H | O=[C]c1ccc(C=O)o1 + hydrogen atom, [H] | 3.981 |
| C-C | formyl radical, [CH]=O + O=Cc1cc[c]o1 | 4.547 |
| C-H | O=Cc1[c]cc(C=O)o1 + hydrogen atom, [H] | 5.261 |

**O=Cc1ccc(Cl)o1**

| bond | radicals formed | bond dissociation enthalpy (eV) |
| --- | --- | --- |
| C-H | O=[C]c1ccc(Cl)o1 + hydrogen atom, [H] | 3.959 |
| C-Cl | O=Cc1cc[c]o1 + chlorine atom, [Cl] | 4.369 |
| C-C | formyl radical, [CH]=O + Clc1cc[c]o1 | 4.633 |
| C-H | O=Cc1[c]cc(Cl)o1 + hydrogen atom, [H] | 5.242 |
| C-H | O=Cc1c[c]c(Cl)o1 + hydrogen atom, [H] | 5.265 |

**OCc1ccc(S)o1**

| bond | radicals formed | bond dissociation enthalpy (eV) |
| --- | --- | --- |
| S-H | OCc1ccc([S])o1 + hydrogen atom, [H] | 3.141 |
| C-O | hydroxyl radical, [OH] + [CH2]c1ccc(S)o1 | 3.348 |
| C-H | O[CH]c1ccc(S)o1 + hydrogen atom, [H] | 3.486 |
| C-S | OCc1cc[c]o1 + sulfanyl radical, [SH] | 4.114 |
| O-H | [O]Cc1ccc(S)o1 + hydrogen atom, [H] | 4.605 |
| C-C | [CH2]O + Sc1cc[c]o1 | 4.664 |
| C-H | OCc1[c]cc(S)o1 + hydrogen atom, [H] | 5.200 |
| C-H | OCc1c[c]c(S)o1 + hydrogen atom, [H] | 5.216 |